Calculated proton affinities of O=CCNC(=O)CCc1ccccc1 (gas phase, 298.15 K, ±0.03 eV)

| ion formed | atom | proton affinity (eV) |
| --- | --- | --- |
| O=CCNC(=[OH+])CCc1ccccc1 | O | 9.486 |